Bond lengths and angles, calculated (isolated molecules, atoms numbered as in the SMILES, hydrogens last)

**OC[C@@H](CCl)[C@H]1CO1**

bond: length (Å)
O1-C2: 1.413
C2-C3: 1.531
C3-C4: 1.518
C4-Cl5: 1.791
C3-C6: 1.510
C6-C7: 1.460
C7-O8: 1.434
O8-C6: 1.442

angle: value (degrees)
O1-C2-C3: 112.5
C2-C3-C4: 109.4
C2-C3-C6: 109.2
C4-C3-C6: 114.5
C3-C4-Cl5: 111.6
C3-C6-C7: 125.2
C3-C6-O8: 115.9
C7-C6-O8: 59.2
C6-C7-O8: 59.8
C7-O8-C6: 61.0

**C=C[C@@H](CC(C)=O)N/C=C\C(N)=O**

bond: length (Å)
C1=C2: 1.331
C2-C3: 1.503
C3-C4: 1.531
C4-C5: 1.518
C5-C6: 1.500
C5=O7: 1.213
C3-N8: 1.452
N8-C9: 1.349
C9=C10: 1.360
C10-C11: 1.452
C11-N12: 1.367
C11=O13: 1.235

angle: value (degrees)
C1-C2-C3: 126.1
C2-C3-C4: 114.0
C2-C3-N8: 109.2
C4-C3-N8: 110.7
C3-C4-C5: 109.0
C4-C5-C6: 117.3
C4-C5-O7: 120.0
C6-C5-O7: 122.7
C3-N8-C9: 122.6
N8-C9-C10: 125.5
C9-C10-C11: 121.5
C10-C11-N12: 116.3
C10-C11-O13: 123.6
N12-C11-O13: 120.1

**C#C[C@@H](O)/C=C/CO**

bond: length (Å)
C1#C2: 1.205
C2-C3: 1.468
C3-O4: 1.424
C3-C5: 1.505
C5=C6: 1.332
C6-C7: 1.495
C7-O8: 1.422

angle: value (degrees)
C1-C2-C3: 178.7
C2-C3-O4: 111.5
C2-C3-C5: 113.2
O4-C3-C5: 110.4
C3-C5-C6: 125.9
C5-C6-C7: 123.1
C6-C7-O8: 111.8

**C#C[C@@H](O)/C=C\CO**

bond: length (Å)
C1#C2: 1.205
C2-C3: 1.467
C3-O4: 1.435
C3-C5: 1.514
C5=C6: 1.336
C6-C7: 1.499
C7-O8: 1.406

angle: value (degrees)
C1-C2-C3: 178.5
C2-C3-O4: 110.5
C2-C3-C5: 110.6
O4-C3-C5: 112.2
C3-C5-C6: 125.9
C5-C6-C7: 129.7
C6-C7-O8: 116.4

**CCc1cccc(CCC(=O)O)c1**

bond: length (Å)
C1-C2: 1.528
C2-C3: 1.504
C3:C4: 1.393
C4:C5: 1.391
C5:C6: 1.389
C6:C7: 1.396
C7-C8: 1.506
C8-C9: 1.527
C9-C10: 1.505
C10=O11: 1.204
C10-O12: 1.348
C7:C13: 1.393
C13:C3: 1.396

angle: value (degrees)
C1-C2-C3: 111.7
C2-C3-C4: 121.2
C2-C3-C13: 120.1
C4-C3-C13: 118.7
C3-C4-C5: 120.5
C4-C5-C6: 120.1
C5-C6-C7: 120.4
C6-C7-C8: 120.3
C6-C7-C13: 118.8
C8-C7-C13: 120.9
C7-C8-C9: 112.0
C8-C9-C10: 112.3
C9-C10-O11: 125.6
C9-C10-O12: 111.9

**C[C@@]1(F)CCC[C@@H](NCS(=O)(=O)c2sccc2NCCCO)C1**

bond: length (Å)
C1-C2: 1.511
C2-F3: 1.412
C2-C4: 1.519
C4-C5: 1.524
C5-C6: 1.524
C6-C7: 1.522
C7-N8: 1.463
N8-C9: 1.428
C9-S10: 1.805
S10=O11: 1.442
S10=O12: 1.433
S10-C13: 1.727
C13:S14: 1.723
S14:C15: 1.703
C15:C16: 1.365
C16:C17: 1.429
C17-N18: 1.380
N18-C19: 1.463
C19-C20: 1.529
C20-C21: 1.523
C21-O22: 1.419
C7-C23: 1.531
C23-C2: 1.521
C17:C13: 1.388

angle: value (degrees)
C1-C2-F3: 106.7
C1-C2-C4: 112.5
C1-C2-C23: 112.2
F3-C2-C4: 107.0
F3-C2-C23: 106.6
C4-C2-C23: 111.4
C2-C4-C5: 112.0
C4-C5-C6: 111.2
C5-C6-C7: 110.7
C6-C7-N8: 111.4
C6-C7-C23: 110.6
N8-C7-C23: 113.4
C7-N8-C9: 118.2
N8-C9-S10: 109.8